Acidities, computed (gas phase, 298.15 K, machine-learned potential, ±1.9 kJ/mol):

C#CCC1CC=CCC1

ion formed: atom | deprotonation enthalpy (kJ/mol)
- [C-]#CCC1CC=CCC1: C | 1585

C=CC=NCN

- C=CC=NC[NH-]: N | 1634